A relaxed molecule, calculated positions (Å). Atoms in the order of the SMILES, hydrogens last

C/C(Br)=C\S(C)(=O)=O

Angles: C1–C2–Br3 113°, C1–C2–C4 130°, Br3–C2–C4 117°, C2–C4–S5 125°, C4–S5–C6 103°, C4–S5–O7 106°, C4–S5–O8 111°, C6–S5–O7 108°, C6–S5–O8 108°, O7–S5–O8 120°

atom x y z
C1 -0.043 -1.884 0.800
C2 1.002 -0.824 0.804
Br3 2.732 -1.474 1.242
C4 0.904 0.479 0.537
S5 -0.588 1.319 0.112
C6 -0.682 1.114 -1.640
O7 -0.348 2.703 0.385
O8 -1.720 0.653 0.686
H9 -0.079 -2.362 1.777
H10 -1.019 -1.469 0.573
H11 0.224 -2.649 0.072
H12 1.758 1.139 0.571
H13 0.209 1.536 -2.096
H14 -0.782 0.057 -1.868
H15 -1.568 1.660 -1.957